## Proton affinities (computed, isolated molecules, 298.15 K, ±2 kJ/mol)

### COc1ccc(CC(=O)CC(O)C2CO2)cc1

ion formed	atom	proton affinity (kJ/mol)
COc1ccc(CC(=[OH+])CC(O)C2CO2)cc1	O	892.7
C[OH+]c1ccc(CC(=O)CC(O)C2CO2)cc1	O	797.8

### CS(=O)(=O)c1ncc(Cc2ccccc2)cn1

ion formed	atom	proton affinity (kJ/mol)
CS(=O)(=O)c1ncc(Cc2ccccc2)c[nH+]1	N	908.0
CS(=O)(=[OH+])c1ncc(Cc2ccccc2)cn1	O	856.3

### Nc1cnccc1C(=O)O

ion formed	atom	proton affinity (kJ/mol)
Nc1c[nH+]ccc1C(=O)O	N	937.5
[NH3+]c1cnccc1C(=O)O	N	868.1

### O=C(CF)OCF

ion formed	atom	proton affinity (kJ/mol)
[OH+]=C(CF)OCF	O	775.7
O=C(CF)[OH+]CF	O	698.3

### CC(=O)c1cc(CO)on1

ion formed	atom	proton affinity (kJ/mol)
CC(=O)c1cc(CO)o[nH+]1	N	858.4
CC(=[OH+])c1cc(CO)on1	O	829.2
CC(=O)c1cc(C[OH2+])on1	O	744.9

### OB(O)c1cccc(C=Cc2ccc(Cl)cc2)c1

ion formed	atom	proton affinity (kJ/mol)
OB([OH2+])c1cccc(C=Cc2ccc(Cl)cc2)c1	O	802.3

### C=CC1CC(c2ccccc2)C(=O)O1

ion formed	atom	proton affinity (kJ/mol)
C=CC1CC(c2ccccc2)C(=[OH+])O1	O	868.4
C=CC1CC(c2ccccc2)C(=O)[OH+]1	O	786.5

### CSC1CCCC([N+](=O)[O-])C1

ion formed	atom	proton affinity (kJ/mol)
C[SH+]C1CCCC([N+](=O)[O-])C1	S	841.5

### N#Cc1cccc2ccc(C3CC3)cc12

ion formed	atom	proton affinity (kJ/mol)
[NH+]#Cc1cccc2ccc(C3CC3)cc12	N	836.6

### O=C1NC(S)C1CCO

ion formed	atom	proton affinity (kJ/mol)
OCCC1C(=[OH+])NC1S	O	907.4
O=C1NC([SH2+])C1CCO	S	799.7